# Computed enthalpies of homolysis (isolated molecules, 298.15 K, some bonds left out, from a machine-learned potential, ±0.6 kcal/mol)

## CC(=O)NBCC(F)F

| bond | radicals formed | enthalpy of homolysis (kcal/mol) |
| --- | --- | --- |
| C-C | [CH3] + O=[C]NBCC(F)F | 89.1 |
| C-C | [CH2]BNC(C)=O + F[CH]F | 89.9 |
| C-H | CC(=O)NB[CH]C(F)F + [H] | 97.0 |
| C-H | [CH2]C(=O)NBCC(F)F + [H] | 98.3 |
| C-H | CC(=O)NBC[C](F)F + [H] | 100.9 |
| C-N | C[C]=O + [NH]BCC(F)F | 102.4 |
| B-H | CC(=O)N[B]CC(F)F + [H] | 106.0 |
| C-B | [BH]NC(C)=O + [CH2]C(F)F | 106.6 |
| N-H | CC(=O)[N]BCC(F)F + [H] | 112.4 |
| C-F | CC(=O)NBC[CH]F + [F] | 121.0 |
| B-N | CC([NH])=O + [BH]CC(F)F | 141.8 |

## CC(=O)OCN(C=O)CC1CCC1

| bond | radicals formed | enthalpy of homolysis (kcal/mol) |
| --- | --- | --- |
| C-O | CC([O])=O + [CH2]N(C=O)CC1CCC1 | 84.9 |
| C-C | [CH2]N(C=O)COC(C)=O + [CH]1CCC1 | 85.6 |
| C-H | CC(=O)OCN([CH]C1CCC1)C=O + [H] | 94.2 |
| C-C | [CH3] + O=[C]OCN(C=O)CC1CCC1 | 94.8 |
| C-N | CC(=O)OC[N]CC1CCC1 + [CH]=O | 95.7 |
| C-N | [CH2]OC(C)=O + O=C[N]CC1CCC1 | 95.9 |
| C-H | CC(=O)OCN([C]=O)CC1CCC1 + [H] | 95.9 |
| C-N | CC(=O)OC[N]C=O + [CH2]C1CCC1 | 96.2 |
| C-H | CC(=O)O[CH]N(C=O)CC1CCC1 + [H] | 98.0 |
| C-H | [CH2]C(=O)OCN(C=O)CC1CCC1 + [H] | 98.6 |
| C-H | CC(=O)OCN(C=O)C[C]1CCC1 + [H] | 98.8 |
| C-H | CC(=O)OCN(C=O)CC1C[CH]C1 + [H] | 100.1 |
| C-O | C[C]=O + [O]CN(C=O)CC1CCC1 | 100.5 |
| C-H | CC(=O)OCN(C=O)CC1[CH]CC1 + [H] | 100.5 |

## CC(C)(C)N(C(=O)O)c1ccccc1

| bond | radicals formed | enthalpy of homolysis (kcal/mol) |
| --- | --- | --- |
| C-N | C[C](C)C + O=C(O)[N]c1ccccc1 | 76.3 |
| C-C | [CH3] + C[C](C)N(C(=O)O)c1ccccc1 | 83.2 |
| C-N | CC(C)(C)[N]c1ccccc1 + O=[C]O | 86.2 |
| C-N | CC(C)(C)[N]C(=O)O + [c]1ccccc1 | 100.8 |
| C-H | [CH2]C(C)(C)N(C(=O)O)c1ccccc1 + [H] | 102.6 |
| C-O | CC(C)(C)N([C]=O)c1ccccc1 + [OH] | 106.7 |
| O-H | CC(C)(C)N(C([O])=O)c1ccccc1 + [H] | 107.4 |
| C-H | CC(C)(C)N(C(=O)O)c1c[c]ccc1 + [H] | 112.7 |
| C-H | CC(C)(C)N(C(=O)O)c1cc[c]cc1 + [H] | 113.1 |
| C-H | CC(C)(C)N(C(=O)O)c1[c]cccc1 + [H] | 113.7 |

## CCNC(=O)c1cccc(N(C)C)c1

| bond | radicals formed | enthalpy of homolysis (kcal/mol) |
| --- | --- | --- |
| C-N | CCNC(=O)c1cccc([N]C)c1 + [CH3] | 70.4 |
| C-C | [CH3] + [CH2]NC(=O)c1cccc(N(C)C)c1 | 83.1 |
| C-H | [CH2]N(C)c1cccc(C(=O)NCC)c1 + [H] | 90.7 |
| C-H | C[CH]NC(=O)c1cccc(N(C)C)c1 + [H] | 92.3 |
| C-N | [CH2]C + CN(C)c1cccc(C([NH])=O)c1 | 94.1 |
| C-N | CCNC(=O)c1c[c]ccc1 + C[N]C | 95.3 |
| C-N | CC[NH] + CN(C)c1cccc([C]=O)c1 | 96.1 |
| C-C | CCN[C]=O + CN(C)c1c[c]ccc1 | 101.4 |
| C-H | [CH2]CNC(=O)c1cccc(N(C)C)c1 + [H] | 102.3 |
| N-H | CC[N]C(=O)c1cccc(N(C)C)c1 + [H] | 106.2 |
| C-H | CCNC(=O)c1[c]c(N(C)C)ccc1 + [H] | 110.3 |
| C-H | CCNC(=O)c1cc[c]c(N(C)C)c1 + [H] | 111.4 |
| C-H | CCNC(=O)c1[c]ccc(N(C)C)c1 + [H] | 111.8 |
| C-H | CCNC(=O)c1c[c]cc(N(C)C)c1 + [H] | 112.3 |

## CON=O

| bond | radicals formed | enthalpy of homolysis (kcal/mol) |
| --- | --- | --- |
| N-O | C[O] + [N]=O | 41.3 |
| C-O | [CH3] + [O]N=O | 57.7 |
| C-H | [CH2]ON=O + [H] | 97.3 |

## NN1CCC(Cc2ccccc2)CC1

| bond | radicals formed | enthalpy of homolysis (kcal/mol) |
| --- | --- | --- |
| N-N | [NH2] + c1ccc(CC2CC[N]CC2)cc1 | 64.4 |
| C-C | NN1CC[CH]CC1 + [CH2]c1ccccc1 | 77.8 |
| N-H | [NH]N1CCC(Cc2ccccc2)CC1 + [H] | 81.4 |
| C-H | NN1CCC([CH]c2ccccc2)CC1 + [H] | 88.6 |
| C-H | NN1CC[C](Cc2ccccc2)CC1 + [H] | 97.9 |
| C-H | NN1C[CH]C(Cc2ccccc2)CC1 + [H] | 100.5 |
| C-C | [CH2]C1CCN(N)CC1 + [c]1ccccc1 | 103.8 |
| C-H | NN1CCC(Cc2c[c]ccc2)CC1 + [H] | 112.4 |
| C-H | NN1CCC(Cc2[c]cccc2)CC1 + [H] | 112.4 |
| C-H | NN1CCC(Cc2cc[c]cc2)CC1 + [H] | 112.8 |